**Calculated reaction enthalpies from bond strengths (gas phase, 298.15 K, bond dissociation enthalpies in kJ/mol, from a machine-learned potential, ±2 kJ/mol)**

CN(C)C(O)C(=O)OCF + ammonia, N → hydroxylamine, NO + CN(C)CC(=O)OCF: ΔH 180.4 kJ/mol
  broken: O-C in CN(C)C(O)C(=O)OCF 331.6, N-H in ammonia, N 448.6
  formed: O-N in hydroxylamine, NO 265.9, C-H in CN(C)CC(=O)OCF 333.9